Geometry (computed, isolated molecules, Å, at the energy minimum)

13
C5H5N3
C 0.207 -1.893 -2.170
H -0.928 0.832 -2.307
C 0.119 0.143 0.680
H 0.797 -0.371 2.598
C 0.344 0.485 2.108
N 0.432 -0.993 0.107
N 0.328 -2.718 -2.974
H -0.784 1.930 -0.013
N -0.456 1.003 -0.212
C 0.039 -0.856 -1.209
H -0.594 0.720 2.610
H 1.010 1.341 2.210
C -0.514 0.376 -1.427

Structure: Cc1nc(C#N)c[nH]1

35
C13H18N2OS
H -0.944 -1.835 -2.319
H -4.503 0.862 1.586
C -2.924 -1.837 2.803
C -1.686 -1.709 -1.535
C 1.436 0.917 -1.866
H -0.301 -2.025 0.087
C 2.170 1.606 -0.716
H 0.720 1.585 -2.356
H 1.847 2.111 1.356
C -0.229 0.034 -0.447
H 4.086 1.209 0.236
H 3.100 -0.225 -0.075
H 0.558 2.612 0.277
C -2.027 -1.101 0.851
C -3.806 0.040 1.688
C 3.403 0.743 -0.474
C 4.067 0.554 -1.834
H 2.501 2.584 -1.079
H -0.912 0.803 -0.835
H 1.094 -0.250 1.199
C 1.256 1.799 0.492
C -1.006 -1.261 -0.242
N -2.897 -0.089 0.724
C -3.867 -0.823 2.772
O 0.765 -0.252 -1.431
H -4.608 -0.711 3.548
N -1.999 -1.986 1.853
H -2.207 -2.654 -1.387
H -0.293 0.767 1.578
C 0.451 0.544 0.812
H 4.664 -0.352 -1.887
S 2.708 0.449 -3.054
H -2.900 -2.556 3.612
H -2.412 -0.960 -1.851
H 4.695 1.407 -2.088

Structure: C[C@H](c1ncccn1)[C@H]1CC[C@H]2CCS[C@H]2O1

35
C13H18N2OS
H -0.019 1.257 0.574
H 2.958 -2.695 2.026
H -0.463 3.720 -4.495
H 1.605 -2.739 4.355
H 0.598 -0.332 -1.857
C -0.108 -1.286 1.731
H 2.417 -1.531 -0.570
C 2.066 -2.130 2.298
H 2.385 -1.164 2.695
H -2.243 0.854 1.669
C -0.769 1.778 -1.298
C 0.371 -0.989 -1.017
C 1.237 -2.885 3.343
H -2.140 2.476 0.968
H 1.223 -3.951 3.125
C 1.563 -1.084 -0.059
C -0.899 1.001 -0.016
N 0.301 2.569 -1.430
C 1.127 -1.926 1.127
H 1.872 -0.090 0.278
H 0.176 -1.982 -1.427
H -1.761 -0.691 -0.986
C -1.617 2.306 -3.339
C -0.910 -0.506 -0.330
C -0.551 3.161 -3.576
S -0.476 -2.239 3.233
O -1.195 -1.288 0.839
C 0.396 3.256 -2.570
H 0.812 -2.909 0.760
C -2.160 1.411 0.739
H 0.120 -0.257 2.031
H 1.261 3.899 -2.672
N -1.737 1.613 -2.208
H -2.400 2.168 -4.074
H -3.042 1.204 0.134

Structure: C[C@H](c1ncccn1)[C@H]1CC[C@H]2CCS[C@@H]2O1

35
C13H18N2OS
S -1.611 0.003 -2.899
C 0.955 -0.692 0.023
H -1.749 -2.258 -2.078
H -2.531 1.287 1.222
H -0.565 -0.150 -5.058
H 0.503 0.626 -3.887
C 0.772 2.902 2.599
N 0.513 0.343 3.480
C -2.418 0.308 1.686
C -0.960 -0.142 1.608
H 2.330 -1.153 -1.592
H -3.056 -0.402 1.166
C 0.346 -1.719 -2.192
H -0.616 0.733 -0.325
C 0.425 -1.545 -3.702
H 0.848 3.911 2.212
H -0.144 -2.336 -4.195
H 1.261 0.209 -1.888
H 2.046 3.217 4.315
H 1.750 0.829 5.050
H 1.455 -1.599 -4.060
C -0.202 -0.190 -4.035
C 1.309 -0.792 -1.454
H 1.070 -1.660 0.518
C 1.267 1.210 4.159
C 1.434 2.525 3.758
C -0.487 -0.240 0.162
H 1.617 0.018 0.522
H 0.557 -2.753 -1.905
N 0.012 2.058 1.905
H -2.742 0.378 2.724
C -0.086 0.809 2.379
O -1.348 -1.192 -0.465
C -1.107 -1.417 -1.824
H -0.851 -1.124 2.070

Structure: C[C@H](c1ncccn1)[C@H]1CC[C@@H]2CCS[C@@H]2O1

30
C13H13NO3
O -1.411 2.778 1.766
H 3.117 -1.627 0.948
H -0.097 3.199 0.305
H -3.336 0.011 -2.439
H -1.617 0.252 2.125
H 1.476 0.571 -1.435
C -0.076 1.027 0.764
C 2.070 -1.386 1.075
C 2.412 -1.159 3.528
C 0.423 0.450 -1.651
H 1.016 1.053 0.775
C -0.563 2.454 0.974
C 1.569 -1.114 2.286
C 0.146 -0.797 2.495
C 0.021 0.111 -2.937
C -2.292 0.134 -2.198
H 0.730 -0.033 -3.736
H 2.018 -1.896 4.229
C -1.872 0.473 -0.921
H 1.438 -1.408 0.199
H -2.607 0.624 -0.142
C -0.583 0.112 1.836
O -0.905 -0.535 -5.394
H 3.442 -1.421 3.296
C -1.333 -0.042 -3.184
N -1.768 -0.397 -4.541
O -2.967 -0.533 -4.732
C -0.513 0.628 -0.634
H 2.401 -0.196 4.039
H -0.339 -1.333 3.305

Structure: C=C(C)/C=C\[C@H](C=O)c1ccc([N+](=O)[O-])cc1